Bonds broken and formed, calculated (isolated molecules, 298.15 K, bond dissociation enthalpies in kJ/mol, from a machine-learned potential, ±2 kJ/mol)

CN(C)OC(=O)CC(=O)O + hydrogen chloride, Cl -> O=C(O)CCl + CN(C)OC=O; broken C-C in CN(C)OC(=O)CC(=O)O 356.7, Cl-H in hydrogen chloride, Cl 431.1; formed C-Cl in O=C(O)CCl 317.5, C-H in CN(C)OC=O 406.6; ΔH 787.8 - 724.1 = 63.7 kJ/mol

Cc1ccc(C2C(=O)NC2C=O)cc1 + water, O -> formic acid, O=CO + Cc1ccc(C2CNC2=O)cc1; broken C-C in Cc1ccc(C2C(=O)NC2C=O)cc1 340.1, O-H in water, O 496.4; formed C-O in formic acid, O=CO 456.8, C-H in Cc1ccc(C2CNC2=O)cc1 410.3; ΔH 836.5 - 867.1 = -30.6 kJ/mol